Computed vibrations (gas phase, harmonic)

**CC/C(O)=C/C(=O)CCO, C7H12O3**

Vibrational wavenumbers, cm⁻¹: 31, 50, 109, 128, 145, 189, 224, 276, 286, 348, 392, 442, 538, 546, 573, 710, 716, 790, 805, 859, 891, 934, 942, 991, 1011, 1069, 1092, 1101, 1107, 1147, 1208, 1226, 1266, 1282, 1361, 1383, 1398, 1409, 1418, 1436, 1451, 1480, 1488, 1507, 1513, 1518, 1644, 1686, 3024, 3037, 3051, 3056, 3082, 3106, 3110, 3130, 3144, 3221, 3234, 3796
Zero-point energy: 491.1 kJ/mol
Entropy at 298.15 K (vibrations below 60 cm^-1 counted as 60): 431.1 J/(mol K)
Rotational constants (GHz): 3.805, 0.551, 0.517

**CC/C(O)=C/C(=O)CN, C6H11NO2**

Vibrational wavenumbers, cm⁻¹: 42, 52, 110, 130, 161, 195, 224, 283, 331, 347, 408, 528, 574, 702, 729, 784, 805, 865, 915, 926, 946, 976, 1007, 1091, 1101, 1126, 1174, 1176, 1233, 1281, 1358, 1374, 1396, 1411, 1422, 1464, 1474, 1487, 1507, 1517, 1659, 1680, 1695, 3039, 3049, 3056, 3080, 3109, 3128, 3142, 3214, 3226, 3509, 3583
Zero-point energy: 447.4 kJ/mol
Entropy at 298.15 K (vibrations below 60 cm^-1 counted as 60): 417.8 J/(mol K)
Rotational constants (GHz): 4.517, 0.732, 0.668

**CC/C(O)=C\C(=O)CN, C6H11NO2**

Vibrational wavenumbers, cm⁻¹: 47, 54, 74, 143, 164, 200, 222, 233, 312, 344, 394, 502, 509, 561, 663, 726, 796, 821, 829, 910, 916, 970, 1007, 1088, 1096, 1104, 1166, 1177, 1227, 1264, 1332, 1353, 1381, 1396, 1407, 1459, 1467, 1486, 1508, 1515, 1662, 1680, 1743, 3032, 3047, 3072, 3073, 3122, 3134, 3141, 3150, 3505, 3578, 3804
Zero-point energy: 446.0 kJ/mol
Entropy at 298.15 K (vibrations below 60 cm^-1 counted as 60): 425.5 J/(mol K)
Rotational constants (GHz): 3.099, 0.876, 0.722

**CC/C(O)=C/C(=O)CO, C6H10O3**

Vibrational wavenumbers, cm⁻¹: 46, 80, 124, 141, 168, 228, 282, 341, 351, 422, 428, 530, 583, 706, 746, 786, 806, 877, 917, 968, 1008, 1024, 1092, 1102, 1121, 1171, 1238, 1259, 1282, 1316, 1362, 1411, 1416, 1455, 1482, 1488, 1500, 1507, 1518, 1655, 1692, 3012, 3043, 3051, 3057, 3111, 3130, 3144, 3219, 3297, 3719
Zero-point energy: 415.2 kJ/mol
Entropy at 298.15 K (vibrations below 60 cm^-1 counted as 60): 406.4 J/(mol K)
Rotational constants (GHz): 4.649, 0.734, 0.669

**CC/C(O)=C\C(=O)CO, C6H10O3**

Vibrational wavenumbers, cm⁻¹: 50, 77, 95, 166, 188, 223, 234, 324, 367, 398, 462, 505, 518, 572, 665, 750, 799, 822, 831, 950, 1008, 1020, 1090, 1100, 1110, 1164, 1228, 1257, 1266, 1308, 1344, 1365, 1408, 1452, 1469, 1488, 1498, 1508, 1516, 1662, 1734, 3006, 3036, 3049, 3075, 3125, 3136, 3148, 3151, 3692, 3802
Zero-point energy: 414.0 kJ/mol
Entropy at 298.15 K (vibrations below 60 cm^-1 counted as 60): 411.3 J/(mol K)
Rotational constants (GHz): 3.113, 0.890, 0.730

**CC/C(O)=C\C(=O)CS, C6H10O2S**

Vibrational wavenumbers, cm⁻¹: 32, 49, 76, 142, 185, 204, 232, 233, 267, 381, 393, 486, 514, 582, 656, 694, 764, 793, 812, 828, 846, 961, 1003, 1020, 1090, 1101, 1132, 1218, 1229, 1256, 1275, 1343, 1364, 1407, 1460, 1464, 1486, 1508, 1515, 1659, 1733, 2702, 3048, 3071, 3075, 3123, 3134, 3149, 3152, 3157, 3801
Zero-point energy: 399.6 kJ/mol
Entropy at 298.15 K (vibrations below 60 cm^-1 counted as 60): 429.5 J/(mol K)
Rotational constants (GHz): 2.368, 0.699, 0.620